# Bond dissociation enthalpies, computed (gas phase, 298.15 K, ±2 kJ/mol)

## CC(=O)Nc1ncc(C(C)=O)cn1

bond	radicals formed	bond dissociation enthalpy (kJ/mol)
C-C	methyl radical, [CH3] + CC(=O)c1cnc(N[C]=O)nc1	372.1
C-N	acetyl radical, C[C]=O + CC(=O)c1cnc([NH])nc1	387.6
C-N	CC([NH])=O + CC(=O)c1cn[c]nc1	477.2
C-C	CC(=O)Nc1nc[c]cn1 + acetyl radical, C[C]=O	420.6
C-C	CC(=O)Nc1ncc([C]=O)cn1 + methyl radical, [CH3]	358.5
C-H	[CH2]C(=O)Nc1ncc(C(C)=O)cn1 + hydrogen atom, [H]	409.6
N-H	CC(=O)[N]c1ncc(C(C)=O)cn1 + hydrogen atom, [H]	451.2
C-H	CC(=O)Nc1n[c]c(C(C)=O)cn1 + hydrogen atom, [H]	443.0
C-H	[CH2]C(=O)c1cnc(NC(C)=O)nc1 + hydrogen atom, [H]	404.7

## CC(=O)Nc1ncc(C(C)C)cn1

bond	radicals formed	bond dissociation enthalpy (kJ/mol)
C-C	methyl radical, [CH3] + CC(C)c1cnc(N[C]=O)nc1	370.2
C-N	acetyl radical, C[C]=O + CC(C)c1cnc([NH])nc1	380.5
C-N	CC([NH])=O + CC(C)c1cn[c]nc1	471.3
C-C	CC(=O)Nc1nc[c]cn1 + isopropyl radical, C[CH]C	435.8
C-C	C[CH]c1cnc(NC(C)=O)nc1 + methyl radical, [CH3]	321.8
C-H	[CH2]C(=O)Nc1ncc(C(C)C)cn1 + hydrogen atom, [H]	409.9
N-H	CC(=O)[N]c1ncc(C(C)C)cn1 + hydrogen atom, [H]	441.8
C-H	CC(=O)Nc1n[c]c(C(C)C)cn1 + hydrogen atom, [H]	442.4
C-H	C[C](C)c1cnc(NC(C)=O)nc1 + hydrogen atom, [H]	364.1
C-H	[CH2]C(C)c1cnc(NC(C)=O)nc1 + hydrogen atom, [H]	425.6

## CC(=O)Nc1ncc(C(N)=O)cn1

bond	radicals formed	bond dissociation enthalpy (kJ/mol)
C-C	methyl radical, [CH3] + NC(=O)c1cnc(N[C]=O)nc1	371.8
C-N	acetyl radical, C[C]=O + [NH]c1ncc(C(N)=O)cn1	387.0
C-N	CC([NH])=O + NC(=O)c1cn[c]nc1	476.2
C-C	CC(=O)Nc1nc[c]cn1 + N[C]=O	430.8
C-N	CC(=O)Nc1ncc([C]=O)cn1 + amino radical, [NH2]	412.0
C-H	[CH2]C(=O)Nc1ncc(C(N)=O)cn1 + hydrogen atom, [H]	409.7
N-H	CC(=O)[N]c1ncc(C(N)=O)cn1 + hydrogen atom, [H]	450.0
C-H	CC(=O)Nc1n[c]c(C(N)=O)cn1 + hydrogen atom, [H]	437.0
N-H	CC(=O)Nc1ncc(C([NH])=O)cn1 + hydrogen atom, [H]	463.0

## CC(=O)Nc1ncc(C=O)cn1

bond	radicals formed	bond dissociation enthalpy (kJ/mol)
C-C	methyl radical, [CH3] + O=[C]Nc1ncc(C=O)cn1	373.1
C-N	acetyl radical, C[C]=O + [NH]c1ncc(C=O)cn1	388.6
C-N	CC([NH])=O + O=Cc1cn[c]nc1	478.1
C-C	CC(=O)Nc1nc[c]cn1 + formyl radical, [CH]=O	422.1
C-H	[CH2]C(=O)Nc1ncc(C=O)cn1 + hydrogen atom, [H]	409.6
N-H	CC(=O)[N]c1ncc(C=O)cn1 + hydrogen atom, [H]	453.1
C-H	CC(=O)Nc1n[c]c(C=O)cn1 + hydrogen atom, [H]	447.3
C-H	CC(=O)Nc1ncc([C]=O)cn1 + hydrogen atom, [H]	379.9

## CC(=O)Nc1ncc(CO)cn1

bond	radicals formed	bond dissociation enthalpy (kJ/mol)
C-C	methyl radical, [CH3] + O=[C]Nc1ncc(CO)cn1	370.9
C-N	acetyl radical, C[C]=O + [NH]c1ncc(CO)cn1	383.3
C-N	CC([NH])=O + OCc1cn[c]nc1	472.3
C-C	CC(=O)Nc1nc[c]cn1 + [CH2]O	425.9
C-O	[CH2]c1cnc(NC(C)=O)nc1 + hydroxyl radical, [OH]	339.5
C-H	[CH2]C(=O)Nc1ncc(CO)cn1 + hydrogen atom, [H]	409.9
N-H	CC(=O)[N]c1ncc(CO)cn1 + hydrogen atom, [H]	445.0
C-H	CC(=O)Nc1n[c]c(CO)cn1 + hydrogen atom, [H]	445.7
C-H	CC(=O)Nc1ncc([CH]O)cn1 + hydrogen atom, [H]	349.3
O-H	CC(=O)Nc1ncc(C[O])cn1 + hydrogen atom, [H]	442.9

## CC(=O)Nc1ncc(Cc2ccccc2)cn1

bond	radicals formed	bond dissociation enthalpy (kJ/mol)
C-C	methyl radical, [CH3] + O=[C]Nc1ncc(Cc2ccccc2)cn1	370.4
C-N	acetyl radical, C[C]=O + [NH]c1ncc(Cc2ccccc2)cn1	380.6
C-N	CC([NH])=O + [c]1ncc(Cc2ccccc2)cn1	471.8
C-C	CC(=O)Nc1nc[c]cn1 + benzyl radical, [CH2]c1ccccc1	392.5
C-C	[CH2]c1cnc(NC(C)=O)nc1 + phenyl radical, [c]1ccccc1	380.0
C-H	[CH2]C(=O)Nc1ncc(Cc2ccccc2)cn1 + hydrogen atom, [H]	409.9
N-H	CC(=O)[N]c1ncc(Cc2ccccc2)cn1 + hydrogen atom, [H]	441.8
C-H	CC(=O)Nc1n[c]c(Cc2ccccc2)cn1 + hydrogen atom, [H]	445.1
C-H	CC(=O)Nc1ncc([CH]c2ccccc2)cn1 + hydrogen atom, [H]	346.7
C-H	CC(=O)Nc1ncc(Cc2[c]cccc2)cn1 + hydrogen atom, [H]	471.4
C-H	CC(=O)Nc1ncc(Cc2c[c]ccc2)cn1 + hydrogen atom, [H]	471.5
C-H	CC(=O)Nc1ncc(Cc2cc[c]cc2)cn1 + hydrogen atom, [H]	473.2

## CC(=O)Nc1ncc(F)cn1

bond	radicals formed	bond dissociation enthalpy (kJ/mol)
C-C	methyl radical, [CH3] + O=[C]Nc1ncc(F)cn1	370.6
C-N	acetyl radical, C[C]=O + [NH]c1ncc(F)cn1	378.0
C-N	CC([NH])=O + Fc1cn[c]nc1	470.5
C-F	CC(=O)Nc1nc[c]cn1 + fluorine atom, [F]	522.8
C-H	[CH2]C(=O)Nc1ncc(F)cn1 + hydrogen atom, [H]	410.3
N-H	CC(=O)[N]c1ncc(F)cn1 + hydrogen atom, [H]	441.4
C-H	CC(=O)Nc1n[c]c(F)cn1 + hydrogen atom, [H]	451.3

## CC(=O)Nc1ncc(O)cn1

bond	radicals formed	bond dissociation enthalpy (kJ/mol)
C-C	methyl radical, [CH3] + O=[C]Nc1ncc(O)cn1	369.9
C-N	acetyl radical, C[C]=O + [NH]c1ncc(O)cn1	369.4
C-N	CC([NH])=O + Oc1cn[c]nc1	468.8
C-O	CC(=O)Nc1nc[c]cn1 + hydroxyl radical, [OH]	464.5
C-H	[CH2]C(=O)Nc1ncc(O)cn1 + hydrogen atom, [H]	410.3
N-H	CC(=O)[N]c1ncc(O)cn1 + hydrogen atom, [H]	431.3
C-H	CC(=O)Nc1n[c]c(O)cn1 + hydrogen atom, [H]	443.2
O-H	CC(=O)Nc1ncc([O])cn1 + hydrogen atom, [H]	354.5